Interaction energies, computed (isolated molecules, molecules kept rigid in the shapes that they have in contact, zero with the same shapes far apart, machine-learned potential, ±0.4 kJ/mol)

C[C@@H](O)[S@@](C)=O and S, H···S

distance (Å)	energy (kJ/mol)
2.03	-19.0
2.23	-29.7
2.43	-32.2
2.63	-30.7
2.83	-27.6
3.13	-22.0
3.43	-16.8
3.93	-10.4
4.43	-6.5
5.43	-2.7
6.43	-1.2
8.43	-0.4

C#CCC(N)=S and CC(N)=O, H···O

distance (Å)	energy (kJ/mol)
1.47	-24.6
1.67	-49.1
1.87	-54.5
2.07	-51.5
2.27	-45.5
2.57	-35.6
2.87	-27.3
3.37	-17.6
3.87	-11.7
4.87	-5.8
5.87	-3.2
7.87	-1.4

CO[C@@](C)(O)[SiH3] and CC#N, O···C

distance (Å)	energy (kJ/mol)
2.94	-6.5
3.14	-14.5
3.34	-16.3
3.54	-15.3
3.74	-13.4
4.04	-10.2
4.34	-7.7
4.84	-4.7
5.34	-3.0
6.34	-1.3
7.34	-0.7
9.34	-0.2

[OH-] and CCCC, O···H

distance (Å)	energy (kJ/mol)
1.66	-35.3
1.86	-48.3
2.06	-51.5
2.26	-49.8
2.46	-45.7
2.76	-38.3
3.06	-31.0
3.56	-21.1
4.06	-14.2
5.06	-6.8
6.06	-3.6
8.06	-1.2

FC1=NOCC1 and CN, C···N

distance (Å)	energy (kJ/mol)
2.89	-12.9
3.09	-22.9
3.29	-25.2
3.49	-23.9
3.69	-21.1
3.99	-16.4
4.29	-12.4
4.79	-7.7
5.29	-4.8
6.29	-2.1
7.29	-1.0
9.29	-0.3

NC(=S)NS and CF, S···C

distance (Å)	energy (kJ/mol)
3.43	-10.6
3.63	-23.3
3.83	-26.1
4.03	-24.6
4.23	-21.6
4.53	-16.7
4.83	-12.6
5.33	-8.0
5.83	-5.3
6.83	-2.6
7.83	-1.5
9.83	-0.6